Calculated bond dissociation enthalpy by substituent (isolated molecules, 298.15 K, from a machine-learned potential, ±0.4 kcal/mol):

substituent: molecule; product; bond dissociation enthalpy (kcal/mol)
- bromo: BrCC(Br)c1cccs1; BrC[CH]c1cccs1 + [Br]; 53.8
- formyl: O=CCC(Br)c1cccs1; O=CC[CH]c1cccs1 + [Br]; 54.0
- tert-butyl: CC(C)(C)CC(Br)c1cccs1; CC(C)(C)C[CH]c1cccs1 + [Br]; 54.4
- nitro: O=[N+]([O-])CC(Br)c1cccs1; O=[N+]([O-])C[CH]c1cccs1 + [Br]; 54.4
- H: CC(Br)c1cccs1; C[CH]c1cccs1 + [Br]; 55.3
- phenoxy: BrC(COc1ccccc1)c1cccs1; [Br] + [CH](COc1ccccc1)c1cccs1; 55.8
- isopropenyl: C=C(C)CC(Br)c1cccs1; C=C(C)C[CH]c1cccs1 + [Br]; 55.8
- 4-(trifluoromethyl)phenyl: FC(F)(F)c1ccc(CC(Br)c2cccs2)cc1; FC(F)(F)c1ccc(C[CH]c2cccs2)cc1 + [Br]; 56.0
- allyl: C=CCCC(Br)c1cccs1; C=CCC[CH]c1cccs1 + [Br]; 56.7

- methylthio: CSCO[SiH3]; CSCO[SiH2] + [H]; 90.6
- 2-furyl: [SiH3]OCc1ccco1; [SiH2]OCc1ccco1 + [H]; 92.6
- ethyl: CCCO[SiH3]; CCCO[SiH2] + [H]; 92.7
- isopropenyl: C=C(C)CO[SiH3]; C=C(C)CO[SiH2] + [H]; 92.7
- 4-methoxyphenyl: COc1ccc(CO[SiH3])cc1; COc1ccc(CO[SiH2])cc1 + [H]; 92.7
- silyl: [SiH3]CO[SiH3]; [SiH2]OC[SiH3] + [H]; 92.7
- propargyl: C#CCCO[SiH3]; C#CCCO[SiH2] + [H]; 92.8
- ethynyl: C#CCO[SiH3]; C#CCO[SiH2] + [H]; 92.9
- carbamoyl: NC(=O)CO[SiH3]; NC(=O)CO[SiH2] + [H]; 93.0
- chloro: [SiH3]OCCl; [SiH2]OCCl + [H]; 93.1
- cyanomethyl: N#CCCO[SiH3]; N#CCCO[SiH2] + [H]; 93.2
- methoxycarbonyl: COC(=O)CO[SiH3]; COC(=O)CO[SiH2] + [H]; 93.8